Geometry, computed (isolated molecules, Å, at the energy minimum):

24
C8H12NOPS
C -0.849 -0.688 -0.853
H 3.031 -2.396 -2.147
C -1.271 2.358 1.245
H -0.250 2.651 1.490
H -1.877 -0.877 -0.577
H 2.864 -0.037 -1.685
N 2.213 -2.609 -1.603
S -1.771 1.015 2.379
H -2.668 1.392 -0.506
C -0.183 0.176 2.484
H -0.381 -2.766 -1.074
C 0.964 0.840 -1.212
H 1.346 1.852 -1.279
C 1.348 -1.535 -1.410
H 0.175 -0.099 1.496
H 1.767 -3.454 -1.918
C -0.380 0.630 -0.891
H 0.518 0.838 2.990
P -1.437 2.074 -0.578
C 1.823 -0.222 -1.452
H -1.924 3.198 1.484
O -2.703 0.124 1.643
C -0.001 -1.753 -1.114
H -0.354 -0.712 3.089

Structure: C[S@](=O)C[P@@H]c1ccc(N)cc1

37
C11H21N3OS
C -0.818 1.949 -0.050
H -2.909 -2.408 1.098
H -1.809 3.288 -1.220
H 2.433 0.573 -2.243
H -0.110 -2.279 -0.274
N -2.038 2.598 -0.516
C 0.961 0.168 -0.806
C 0.150 -2.611 2.373
C 3.474 1.729 -0.904
H -2.301 -1.574 -0.762
H -2.144 0.554 -1.797
C -0.463 -1.441 0.356
H -0.253 -3.037 3.289
H 0.575 0.203 1.350
C 1.718 2.370 -1.599
H -2.235 -0.230 0.368
C -1.656 -0.787 -0.378
H -0.048 2.645 0.287
N -1.301 0.049 -1.544
H 4.421 1.267 -1.164
H 0.904 -0.647 -1.529
C 2.169 0.988 -1.271
H -1.081 1.345 0.817
H -2.274 -3.316 2.460
C 0.748 -0.501 0.535
C -2.023 -2.900 1.487
O 3.083 2.753 -1.893
H 1.426 2.958 -0.729
N -0.927 -1.954 1.647
H -2.499 3.075 0.245
H -1.760 -3.732 0.815
H 3.499 2.169 0.094
H 0.923 -1.899 2.650
H 0.614 -3.423 1.791
S 0.215 2.130 -2.610
C -0.290 1.021 -1.168
H 1.627 -1.091 0.794

Structure: CN(C)[C@H]1CN[C@]2(CN)S[C@@H]3OC[C@H]3[C@H]2C1

37
C11H21N3OS
C 2.897 1.067 0.897
H -3.607 -1.542 0.813
O 3.047 2.333 1.582
H 3.744 -1.693 -0.874
H -3.773 0.140 1.361
H -2.531 1.404 -1.928
H -0.586 1.351 -1.319
C -0.385 0.353 -0.932
H 0.921 -2.330 -1.204
C 1.991 2.837 0.691
C 1.400 -0.969 0.371
H -3.115 1.973 -0.349
H 1.723 0.385 -1.285
C -1.427 -0.056 0.104
H -1.077 -2.154 -0.134
H -4.182 1.067 -1.438
H 2.429 3.240 -0.223
H 3.544 1.090 0.016
H -4.747 -0.476 0.013
C 1.783 -2.113 -0.568
H 0.344 -0.891 2.104
H -0.478 -0.338 -1.775
S 2.856 -0.629 1.523
N -2.760 -0.125 -0.498
H -1.430 0.677 0.934
H 0.913 1.238 1.507
H 3.046 -2.452 -2.135
H 1.959 -2.996 0.053
H 1.367 3.572 1.191
C 1.055 0.346 -0.424
C -3.765 -0.521 0.479
H -1.685 -1.740 1.459
N 0.327 -1.425 1.246
C -1.013 -1.415 0.669
C 1.474 1.388 0.581
C -3.158 1.149 -1.080
N 2.899 -1.744 -1.429

Structure: CN(C)[C@H]1CN[C@]2(CN)S[C@@H]3OC[C@H]3[C@@H]2C1

37
C11H21N3OS
H -2.657 -3.070 1.211
H 1.571 1.157 0.595
H -3.138 1.763 2.440
C 0.859 0.361 0.380
O -2.279 3.236 1.236
N -1.342 -0.558 -1.270
H 0.095 -2.098 -0.824
H 3.653 -1.944 -2.368
H -0.663 1.104 2.622
N -2.703 -2.220 0.669
H 3.547 0.835 -1.363
H -2.034 -1.258 -1.513
H 2.589 -0.775 -3.173
C -0.996 1.607 1.717
S -3.171 0.825 0.210
H 1.006 -0.420 1.131
C -0.019 -1.176 -1.411
C -0.908 3.136 1.682
H 0.076 -1.445 -2.460
N 2.396 -0.935 -1.053
H -3.614 -1.806 0.829
H -0.780 3.605 2.658
H -0.638 1.669 -0.368
H -0.716 -1.821 1.095
C -1.593 -0.123 0.088
C 3.503 -0.053 -0.712
C -1.666 -1.286 1.091
H -0.213 3.569 0.962
H -1.817 -0.883 2.098
H 3.434 0.278 0.320
H 1.952 -2.322 -2.573
H 1.120 0.611 -1.736
C 2.652 -1.519 -2.362
C -2.510 1.850 1.554
H 4.436 -0.601 -0.822
C 1.115 -0.226 -1.014
C -0.548 0.930 0.434

Structure: CN(C)[C@H]1CN[C@]2(CN)S[C@@H]3OC[C@@H]3[C@H]2C1

26
C10H10N2O4
H -2.341 0.009 -0.706
C 1.078 -0.796 1.436
C -2.509 -1.622 -2.116
C 0.650 1.227 0.186
H 0.977 -1.860 1.576
C 0.513 -0.157 0.343
C 0.055 2.006 -0.919
N -0.613 1.618 -1.927
C 1.949 1.328 2.232
H 1.474 3.025 1.022
H 0.216 3.080 -0.840
O -1.498 -2.444 -1.556
C 1.787 -0.042 2.358
O -0.207 -0.358 -2.980
C 1.370 1.955 1.139
H 2.508 1.874 2.975
C -2.282 -0.158 -1.785
O 3.029 -0.037 4.300
H -0.033 -0.759 -0.367
C -0.928 0.308 -2.267
H -0.724 -2.320 -2.113
O 2.199 -1.922 3.626
H -2.555 -1.755 -3.198
H -3.454 -1.953 -1.691
H -3.045 0.473 -2.244
N 2.385 -0.720 3.518

Structure: O=C(CCO)/N=C\c1ccc([N+](=O)[O-])cc1

38
C14H18N4O2
C -0.339 0.386 3.406
C -0.221 -0.797 4.127
C -0.084 0.403 2.038
H -0.178 1.315 1.461
C 2.007 -0.822 -0.378
H -2.382 -0.476 -2.425
C 0.390 -1.963 2.108
H -2.049 -1.684 -0.254
H 2.515 -1.035 0.564
N 0.575 -0.767 -0.007
H 1.952 -2.908 -0.941
C -0.382 -0.568 -0.949
H 0.237 -2.894 4.032
C 2.304 -1.959 -1.344
H -3.430 1.541 -0.593
O -1.368 2.391 -2.956
H -0.416 -0.806 5.189
H 1.827 -1.785 -2.304
H -2.012 -0.065 0.410
C 0.147 -1.971 3.477
H 0.934 3.560 -1.154
H 2.019 0.774 -1.832
C 2.501 0.524 -0.890
H 0.669 -2.870 1.590
H 2.290 1.308 -0.162
O -0.123 -0.417 -2.136
N -2.764 -0.195 -1.528
C -1.845 -0.638 -0.498
C -1.735 2.065 -1.717
C 0.273 -0.776 1.389
N -0.155 3.079 -2.847
H -0.623 1.300 3.908
H -3.670 1.487 -2.341
H 3.579 0.484 -1.044
C 0.058 3.090 -1.565
H 3.381 -2.031 -1.494
C -2.977 1.247 -1.538
N -0.904 2.473 -0.804

Structure: CC(C)N(C(=O)CNCc1ncno1)c1ccccc1